Computed bond lengths and angles (isolated molecules, atoms numbered as in the SMILES, hydrogens last):

CC(=O)NC[C@@H](N)c1ccc(C(F)(F)F)cc1:

bond     length (Å)
C1-C2    1.507
C2=O3    1.221
C2-N4    1.360
N4-C5    1.443
C5-C6    1.535
C6-N7    1.454
C6-C8    1.514
C8:C9    1.395
C9:C10   1.389
C10:C11  1.390
C11-C12  1.499
C12-F13  1.339
C12-F14  1.336
C12-F15  1.343
C11:C16  1.391
C16:C17  1.389
C17:C8   1.395

angle        value (degrees)
C1-C2-O3     121.9
C1-C2-N4     115.6
O3-C2-N4     122.4
C2-N4-C5     121.2
N4-C5-C6     113.4
C5-C6-N7     109.1
C5-C6-C8     110.1
N7-C6-C8     111.0
C6-C8-C9     119.7
C6-C8-C17    121.3
C9-C8-C17    118.9
C8-C9-C10    121.0
C9-C10-C11   119.4
C10-C11-C12  120.7

CC(=O)NC[C@@H](N)c1ccc(F)cc1:

bond     length (Å)
C1-C2    1.508
C2=O3    1.220
C2-N4    1.359
N4-C5    1.444
C5-C6    1.532
C6-N7    1.462
C6-C8    1.508
C8:C9    1.393
C9:C10   1.392
C10:C11  1.382
C11-F12  1.344
C11:C13  1.384
C13:C14  1.389
C14:C8   1.396

angle        value (degrees)
C1-C2-O3     122.1
C1-C2-N4     115.9
O3-C2-N4     122.0
C2-N4-C5     120.9
N4-C5-C6     112.8
C5-C6-N7     107.1
C5-C6-C8     110.9
N7-C6-C8     110.4
C6-C8-C9     120.4
C6-C8-C14    120.7
C9-C8-C14    118.8
C8-C9-C10    121.1
C9-C10-C11   118.3
C10-C11-F12  118.9

CC(=O)NC[C@@H](N)c1ccco1:

bond     length (Å)
C1-C2    1.506
C2=O3    1.220
C2-N4    1.362
N4-C5    1.444
C5-C6    1.534
C6-N7    1.455
C6-C8    1.492
C8:C9    1.357
C9:C10   1.435
C10:C11  1.353
C11:O12  1.363
O12:C8   1.364

angle        value (degrees)
C1-C2-O3     122.0
C1-C2-N4     115.4
O3-C2-N4     122.6
C2-N4-C5     120.4
N4-C5-C6     112.9
C5-C6-N7     109.6
C5-C6-C8     110.8
N7-C6-C8     108.5
C6-C8-C9     133.4
C6-C8-O12    116.3
C9-C8-O12    110.3
C8-C9-C10    106.2
C9-C10-C11   106.1
C10-C11-O12  110.6

CC(=O)O[C@@H](N)CN(C)C:

bond    length (Å)
C1-C2   1.499
C2=O3   1.205
C2-O4   1.346
O4-C5   1.453
C5-N6   1.424
C5-C7   1.518
C7-N8   1.450
N8-C9   1.452
N8-C10  1.455

angle      value (degrees)
C1-C2-O3   124.9
C1-C2-O4   110.6
O3-C2-O4   124.5
C2-O4-C5   117.2
O4-C5-N6   110.8
O4-C5-C7   107.1
N6-C5-C7   109.9
C5-C7-N8   113.0
C7-N8-C9   110.2
C7-N8-C10  111.4
C9-N8-C10  110.0